Computed enthalpies of isomers (isolated molecules, 298.15 K, machine-learned potential, ±0.8 kJ/mol):

C5H7NO4:

isomer: relative enthalpy (kJ/mol)
CO/C=C/C(=O)C[N+](=O)[O-]: 0
CO/C=C\C(=O)C[N+](=O)[O-]: 10

C10H14N2O:

CO/C(C)=N/Cc1ccc(N)cc1: 0
CO/C(C)=N\Cc1ccc(N)cc1: 19

C3H7NO2S2:

CS(=O)(=O)[N@]1C[C@H]1S: 0
CS(=O)(=O)[N@]1C[C@@H]1S: 10